Conformers, calculated (isolated molecules, atoms numbered as in the SMILES, hydrogens last, machine-learned potential, ±0.1 kcal/mol):

O=C(COC(F)(F)F)Cc1ccc([N+](=O)[O-])cc1:

conformer  shape                                                                                        ΔE (kcal/mol)
1          O1-C2-C3-O4 160°; C2-C3-O4-C5 165°; C3-O4-C5-F6 -61°; O1-C2-C9-C10 108°; C2-C9-C10-C11 110°  0.00
2          O1-C2-C3-O4 158°; C2-C3-O4-C5 -89°; C3-O4-C5-F6 -65°; O1-C2-C9-C10 106°; C2-C9-C10-C11 -74°  0.29
3          O1-C2-C3-O4 170°; C2-C3-O4-C5 172°; C3-O4-C5-F6 -63°; O1-C2-C9-C10 0°; C2-C9-C10-C11 93°     0.99

COc1ccc(CC(=O)/N=C/NC(C)=O)cc1:

conformer  shape                                                                                           ΔE (kcal/mol)
1          C1-O2-C3-C4 180°; C5-C6-C7-C8 96°; C6-C7-C8-O9 115°; C7-C8-N10-C11 142°; N10-C11-N12-C13 177°   0.00
2          C1-O2-C3-C4 -180°; C5-C6-C7-C8 99°; C6-C7-C8-O9 116°; C7-C8-N10-C11 141°; N10-C11-N12-C13 176°  0.04
3          C1-O2-C3-C4 -1°; C5-C6-C7-C8 97°; C6-C7-C8-O9 107°; C7-C8-N10-C11 146°; N10-C11-N12-C13 176°    0.24
4          C1-O2-C3-C4 1°; C5-C6-C7-C8 99°; C6-C7-C8-O9 108°; C7-C8-N10-C11 150°; N10-C11-N12-C13 178°     0.24

COc1ccc(CC(=O)/N=C\NC(C)=O)cc1:

conformer  shape                                                                                                                            ΔE (kcal/mol)
1          C1-O2-C3-C4 0°; C5-C6-C7-C8 90°; C6-C7-C8-O9 106°; C7-C8-N10-C11 174°; N10-C11-N12-C13 -179°; hydrogen bond N12-H···O9 1.86 Å    0.00
2          C1-O2-C3-C4 -1°; C5-C6-C7-C8 92°; C6-C7-C8-O9 105°; C7-C8-N10-C11 170°; N10-C11-N12-C13 -178°; hydrogen bond N12-H···O9 1.87 Å   0.00
3          C1-O2-C3-C4 0°; C5-C6-C7-C8 -92°; C6-C7-C8-O9 103°; C7-C8-N10-C11 175°; N10-C11-N12-C13 180°; hydrogen bond N12-H···O9 1.85 Å    0.03
4          C1-O2-C3-C4 1°; C5-C6-C7-C8 -92°; C6-C7-C8-O9 -106°; C7-C8-N10-C11 -168°; N10-C11-N12-C13 177°; hydrogen bond N12-H···O9 1.87 Å  0.04
5          C1-O2-C3-C4 -179°; C5-C6-C7-C8 86°; C6-C7-C8-O9 1°; C7-C8-N10-C11 178°; N10-C11-N12-C13 -179°; hydrogen bond N12-H···O9 1.85 Å   0.65